Calculated proton affinities (isolated molecules, 298.15 K, ±2 kJ/mol)

O=C1CCC(Br)CC1C1CC1

ion formed	atom	proton affinity (kJ/mol)
[OH+]=C1CCC(Br)CC1C1CC1	O	860.7

CC(O)=CS(C)(=O)=O

ion formed	atom	proton affinity (kJ/mol)
CC(O)=CS(C)(=O)=[OH+]	O	814.9

CC(C)c1cc(F)cc(C#N)c1

ion formed	atom	proton affinity (kJ/mol)
CC(C)c1cc(F)cc(C#[NH+])c1	N	808.8

COCC1C=C(N)C1

ion formed	atom	proton affinity (kJ/mol)
COCC1C=C([NH3+])C1	N	881.8
C[OH+]CC1C=C(N)C1	O	877.4

CC#CCC(=S)OCCl

ion formed	atom	proton affinity (kJ/mol)
CC#CCC(=[SH+])OCCl	S	854.5
CC#CCC(=S)[OH+]CCl	O	748.0

NCC1CCN(CO)C(=O)C1

ion formed	atom	proton affinity (kJ/mol)
[NH3+]CC1CCN(CO)C(=O)C1	N	959.2
NCC1CCN(CO)C(=[OH+])C1	O	922.7

CC(CC=O)CC(C)(C)C

ion formed	atom	proton affinity (kJ/mol)
CC(CC=[OH+])CC(C)(C)C	O	810.0